**Computed conformers (isolated molecules, atoms numbered as in the SMILES, hydrogens last, from a machine-learned potential, ±0.4 kJ/mol)**

C[C@@H]1CC[C@@H](S(C)(=O)=O)CO1

conformer: shape | relative energy (kJ/mol)
- 1: C4-C5-S6-C7 -172°; C1 on C2 equatorial; S6 on C5 equatorial | 0.0
- 2: C4-C5-S6-C7 62°; C1 on C2 equatorial; S6 on C5 equatorial | 2.8
- 3: C4-C5-S6-C7 73°; C1 on C2 axial; S6 on C5 axial | 15.0
- 4: C4-C5-S6-C7 68° | 17.3
- 5: C4-C5-S6-C7 -178° | 20.2

C[C@@H]1CC[C@H](S(C)(=O)=O)CO1

- 1: C4-C5-S6-C7 -71°; C1 on C2 equatorial; S6 on C5 axial | 0.0
- 2: C4-C5-S6-C7 76°; C1 on C2 equatorial; S6 on C5 axial | 6.9
- 3: C4-C5-S6-C7 -178°; C1 on C2 equatorial; S6 on C5 axial | 8.5
- 4: C4-C5-S6-C7 -67° | 13.3
- 5: C4-C5-S6-C7 71° | 17.9

NC[C@@H]1CC[C@H](c2ccc(N)cc2)C1

- 1: H15-N1-C2-C3 176°; N1-C2-C3-C4 -177°; C5-C6-C7-C8 -59°; C9-C10-N11-H27 -156° | 0.0
- 2: H15-N1-C2-C3 173°; N1-C2-C3-C4 58°; C5-C6-C7-C8 121°; C9-C10-N11-H27 156° | 0.2
- 3: H15-N1-C2-C3 65°; N1-C2-C3-C4 -65°; C5-C6-C7-C8 123°; C9-C10-N11-H27 155° | 0.9
- 4: H15-N1-C2-C3 176°; N1-C2-C3-C4 -178°; C5-C6-C7-C8 129°; C9-C10-N11-H27 27° | 1.4
- 5: H15-N1-C2-C3 -176°; N1-C2-C3-C4 -64°; C5-C6-C7-C8 128°; C9-C10-N11-H27 156° | 1.5

C=C[C@@H]1CCN([N+](=O)[O-])C(=O)C1

- 1: C1-C2-C3-C4 121°; C5-N6-N7-O8 -13° | 0.0
- 2: C1-C2-C3-C4 -121°; C5-N6-N7-O8 -164° | 1.0
- 3: C1-C2-C3-C4 1°; C5-N6-N7-O8 14° | 2.8
- 4: C1-C2-C3-C4 -118°; C5-N6-N7-O8 -15° | 13.6
- 5: C1-C2-C3-C4 122°; C5-N6-N7-O8 -15° | 15.8

COC(=O)[C@@H]1[C@@H](C)O[C@H](Cc2ccn[nH]2)S[C@@H]1/C=C(/F)C(N)=O

- 1: C1-O2-C3-O4 -3°; O2-C3-C5-C6 -4°; O8-C9-C10-C11 -64°; C9-C10-C11-C12 -139°; S16-C17-C18-C19 151°; C3 on C5 axial; C7 on C6 axial; C10 on C9 equatorial; C18 on C17 equatorial; hydrogen bond N15-H···O8 2.13 Å | 0.0
- 2: C1-O2-C3-O4 -6°; O2-C3-C5-C6 49°; O8-C9-C10-C11 69°; C9-C10-C11-C12 123°; S16-C17-C18-C19 136° | 13.5
- 3: C1-O2-C3-O4 6°; O2-C3-C5-C6 -131°; O8-C9-C10-C11 64°; C9-C10-C11-C12 143°; S16-C17-C18-C19 137°; C3 on C5 equatorial; C7 on C6 equatorial; C10 on C9 axial; C18 on C17 axial; hydrogen bond N15-H···O8 2.17 Å | 14.1
- 4: C1-O2-C3-O4 2°; O2-C3-C5-C6 -135°; O8-C9-C10-C11 65°; C9-C10-C11-C12 139°; S16-C17-C18-C19 149°; hydrogen bond N15-H···O8 2.19 Å | 19.7

COC(=O)[C@@H]1[C@H](/C=C(/F)C(N)=O)S[C@H](Cc2ccn[nH]2)O[C@@H]1C

- 1: C1-O2-C3-O4 3°; O2-C3-C5-C6 111°; C5-C6-C7-C8 89°; C7-C8-C10-N11 174°; C8-C10-N11-H30 3°; C3 on C5 axial; C7 on C6 equatorial; C15 on C14 equatorial; C23 on C22 equatorial; hydrogen bond N20-H···O21 2.13 Å | 0.0
- 2: C1-O2-C3-O4 -4°; O2-C3-C5-C6 -56°; C5-C6-C7-C8 85°; C7-C8-C10-N11 173°; C8-C10-N11-H30 179°; C3 on C5 axial; C7 on C6 equatorial; C15 on C14 equatorial; C23 on C22 equatorial; hydrogen bond N20-H···O4 2.18 Å; hydrogen bond N20-H···O21 2.28 Å | 1.7
- 3: C1-O2-C3-O4 2°; O2-C3-C5-C6 -167°; C5-C6-C7-C8 86°; C7-C8-C10-N11 172°; C8-C10-N11-H30 180°; C3 on C5 axial; C7 on C6 equatorial; C15 on C14 equatorial; C23 on C22 equatorial | 19.3
- 4: C1-O2-C3-O4 2°; O2-C3-C5-C6 -168°; C5-C6-C7-C8 85°; C7-C8-C10-N11 173°; C8-C10-N11-H30 2°; C3 on C5 axial; C7 on C6 equatorial; C15 on C14 equatorial; C23 on C22 equatorial | 22.2